Computed enthalpies of isomers (isolated molecules, 298.15 K, ±0.3 kcal/mol)

C18H24N2O2:

isomer: relative enthalpy (kcal/mol)
- C[C@H](c1ccccc1)[C@H]1O[C@H]2CCCC[C@]23[C@@H](/C=N/O)N[C@H]13: 0.0
- C[C@H](c1ccccc1)[C@H]1O[C@H]2CCCC[C@]23[C@H]1N[C@H]3/C=N/O: 1.2
- C[C@H](c1ccccc1)[C@H]1O[C@H]2CCCC[C@@]23[C@@H](/C=N/O)N[C@@H]13: 2.7
- C[C@H](c1ccccc1)[C@H]1O[C@H]2CCCC[C@]23[C@@H](/C=N/O)N[C@@H]13: 36.1

C4H10O3SSi:

- CS(=O)(=O)C/C(O)=C/[SiH3]: 0.0
- CS(=O)(=O)C/C(O)=C\[SiH3]: 1.0

C15H13ClN6S2:

- CCSc1nsc(/C=N/c2cccc(/N=N/c3ccc[nH]3)c2Cl)n1: 0.0
- CCSc1nsc(/C=N\c2cccc(/N=N/c3ccc[nH]3)c2Cl)n1: 0.8

C16H13N3O2S:

- OCc1ccc(Oc2ccccc2)c(/N=C/c2ncsn2)c1: 0.0
- OCc1ccc(Oc2ccccc2)c(/N=C\c2ncsn2)c1: 1.3

C11H13N3O3:

- CN(/C=C/C(N)=O)Cc1ccc([N+](=O)[O-])cc1: 0.0
- CN(/C=C\C(N)=O)Cc1ccc([N+](=O)[O-])cc1: 3.6

C8H14NOP:

- CP(C)[C@H]1CC[C@@H](C#N)OC1: 0.0
- CP(C)[C@H]1CC[C@H](C#N)OC1: 0.1